Reaction thermochemistry (computed, isolated molecules, 298.15 K, from a machine-learned potential, ±0.02 eV)

reaction	type	reaction enthalpy (eV)	Gibbs energy of reaction (eV)
C#CCC(N)CC + hydrogen ([H][H]) = C=CCC(N)CC	hydrogenation of the C#C bond to C=C	-1.722	-1.339
C#CCC(N)CC + chlorine (ClCl) = C#CCC(N)(Cl)CC + hydrogen chloride (Cl)	chlorination of a saturated carbon	-1.547	-1.505
C#CCC(N)CC + methane (C) = ethylacetylene (C#CCC) + CCCN	exchange of groups with methane	0.296	0.189
C#CCC(N)CC + chlorine (ClCl) = C#CCC(N)CCCl + hydrogen chloride (Cl)	chlorination of a saturated carbon	-1.275	-1.250